**Proton affinities (computed, isolated molecules, 298.15 K, ±0.4 kcal/mol)**

C=C(C)C(O)C=CCN

ion formed: atom, proton affinity (kcal/mol)
C=C(C)C(O)C=CC[NH3+]: N, 221.7

C=CC(O)B(O)O

C=CC([OH2+])B(O)O: O, 194.5
C=CC(O)B(O)[OH2+]: O, 186.0

C=CC(O)Br

C=CC([OH2+])Br: O, 177.0

C=CC(O)C#CC

C=CC([OH2+])C#CC: O, 193.1

C=CC(O)C#N

C=CC(O)C#[NH+]: N, 185.7
C=CC([OH2+])C#N: O, 171.8

C=CC(O)C(=C)C

C=CC([OH2+])C(=C)C: O, 192.6

C=CC(O)C(C)C

C=CC([OH2+])C(C)C: O, 192.7

C=CC(O)C1CC1

C=CC([OH2+])C1CC1: O, 195.8

C=CC(O)C=Cc1ccc(N)cc1

C=CC(O)C=Cc1ccc([NH3+])cc1: N, 213.0

C=CC(O)C=O

C=CC(O)C=[OH+]: O, 190.5
C=CC([OH2+])C=O: O, 187.5

C=CC(O)CC(C)=O

C=CC(O)CC(C)=[OH+]: O, 208.7